Calculated electron affinities of radicals (gas phase, 298.15 K, from a machine-learned potential, ±2 kJ/mol)

radical,anion,electron affinity (kJ/mol)
COC(=O)[CH]C(C)(C)S,COC(=O)[CH-]C(C)(C)S,191
COC(=O)CC(C)(C)[S],COC(=O)CC(C)(C)[S-],223